Computed positions (Å), relaxed positions (Å), forces (eV/Å, ±0.009) and work on the way back, half of force times distance (eV), distorted molecules. Atoms in the order of the SMILES, hydrogens last

C=C(C)N(C(=O)O)[C@@H]1CO1:

atom,x (Å),y (Å),z (Å),x0 (Å),y0 (Å),z0 (Å),Fx (eV/Å),Fy (eV/Å),Fz (eV/Å),work (eV)
C1,-1.453,0.105,1.469,-1.462,0.133,1.466,-1.700,-0.064,-0.148,0.007
C2,-0.284,0.272,0.937,-0.253,0.300,0.936,4.135,1.252,1.585,0.081
C3,1.096,0.422,1.771,1.021,0.409,1.709,-2.081,-1.231,-4.443,0.224
N4,-0.130,0.378,-0.431,-0.126,0.351,-0.499,0.445,-1.182,-4.161,0.158
C5,0.230,1.580,-1.061,0.259,1.549,-1.034,0.527,-1.965,1.498,0.058
O6,0.375,2.582,-0.416,0.344,2.582,-0.414,-0.190,0.911,-0.443,0.003
O7,0.513,1.432,-2.386,0.515,1.469,-2.360,0.627,4.071,-0.340,0.072
C8,-0.007,-0.898,-1.226,-0.025,-0.856,-1.251,0.375,5.493,-0.956,0.124
C9,-0.527,-2.051,-0.735,-0.443,-2.148,-0.726,-0.162,-4.528,0.040,0.213
O10,0.950,-1.832,-0.896,0.953,-1.804,-0.836,-0.231,-0.258,1.116,0.030
H11,-1.579,0.092,2.510,-1.581,0.064,2.537,-0.162,-0.249,1.179,0.020
H12,-2.327,0.052,0.837,-2.340,0.070,0.843,-0.097,0.004,0.033,0.001
H13,1.486,1.376,1.569,1.512,1.353,1.481,0.769,1.081,-0.709,0.029
H14,1.752,-0.402,1.467,1.693,-0.403,1.430,-0.067,0.345,0.326,-0.004
H15,0.818,0.446,2.725,0.825,0.365,2.777,-0.731,-0.499,4.088,0.124
H16,0.787,2.446,-2.652,0.750,2.367,-2.617,-0.978,-3.708,0.885,0.180
H17,-0.055,-0.642,-2.269,-0.059,-0.676,-2.314,-0.115,-0.041,-0.206,0.006
H18,-0.806,-2.845,-1.407,-0.779,-2.910,-1.416,-0.426,0.116,-0.365,-0.008
H19,-0.905,-2.235,0.235,-0.810,-2.216,0.288,0.061,0.450,1.023,0.034

Sum of the work: 1.349 eV. Energy above the relaxed shape: 1.401 eV

C=C(C)[C@@H](Br)CCCCO:

atom,x (Å),y (Å),z (Å),x0 (Å),y0 (Å),z0 (Å),Fx (eV/Å),Fy (eV/Å),Fz (eV/Å),work (eV)
C1,-1.743,1.657,1.378,-1.669,1.643,1.374,6.171,-0.594,-1.965,0.236
C2,-0.873,0.628,1.644,-0.896,0.598,1.678,-1.599,1.850,-0.226,-0.013
C3,-1.406,-0.456,2.479,-1.366,-0.524,2.555,3.215,-1.560,1.698,0.182
C4,0.546,0.553,1.110,0.485,0.509,1.106,-2.549,-2.744,1.742,0.135
Br5,1.791,0.697,2.546,1.803,0.724,2.562,0.618,0.278,0.632,0.013
C6,0.781,-0.751,0.407,0.792,-0.789,0.377,-1.245,-0.867,-1.023,0.025
C7,-0.163,-1.002,-0.845,-0.152,-1.040,-0.799,-0.275,-2.543,3.308,0.123
C8,-0.093,0.032,-1.847,-0.135,0.046,-1.874,-4.374,1.775,-1.968,0.131
C9,1.193,0.332,-2.364,1.243,0.330,-2.433,3.762,-0.279,-2.514,0.181
O10,1.723,-0.931,-2.947,1.775,-0.892,-2.928,0.881,1.049,0.197,0.045
H11,-1.307,2.478,0.781,-1.306,2.444,0.743,-0.736,-0.243,0.310,-0.002
H12,-2.635,1.735,1.811,-2.678,1.726,1.755,-3.482,0.205,1.405,0.035
H13,-1.418,-1.405,1.982,-1.431,-1.459,1.997,-0.487,-0.511,-0.621,0.012
H14,-2.301,-0.238,2.959,-2.348,-0.302,2.966,-1.727,0.410,0.381,0.029
H15,-0.689,-0.715,3.336,-0.670,-0.684,3.379,-0.661,0.624,-0.943,-0.017
H16,0.721,1.304,0.460,0.676,1.372,0.475,0.611,2.702,-1.855,0.064
H17,1.738,-0.692,0.009,1.826,-0.762,0.033,2.032,0.026,-0.735,0.080
H18,0.836,-1.628,1.060,0.724,-1.617,1.083,-0.512,0.272,0.103,0.031
H19,-1.205,-1.140,-0.455,-1.175,-1.145,-0.431,0.743,0.168,-0.475,0.005
H20,0.154,-2.000,-1.259,0.124,-1.990,-1.255,-0.307,1.026,0.252,0.010
H21,-0.596,1.003,-1.607,-0.546,0.979,-1.483,0.534,-0.568,0.711,0.064
H22,-0.808,-0.221,-2.711,-0.784,-0.262,-2.695,1.240,-0.162,0.851,0.025
H23,1.949,0.709,-1.637,1.896,0.742,-1.656,-0.683,-0.150,-0.300,0.018
H24,1.121,1.037,-3.214,1.167,1.071,-3.233,0.063,-0.023,0.611,-0.005
H25,2.646,-0.762,-3.253,2.643,-0.721,-3.296,-1.229,-0.139,0.422,-0.010

Sum of the work: 1.397 eV. Energy above the relaxed shape: 1.372 eV